Proton affinities of O=[N+]([O-])C1CCN(F)CC1 (computed, gas phase, 298.15 K, from a machine-learned potential, ±0.5 kcal/mol)

ion formed: atom; proton affinity (kcal/mol)
- O=[N+]([O-])C1CC[NH+](F)CC1: N; 204.2